Calculated reaction thermochemistry (isolated molecules, 298.15 K, ±0.6 kcal/mol)

| reaction | ΔH (kcal/mol) | ΔG (kcal/mol) |
| --- | --- | --- |
| CCN1CCC(Cl)C1 + C ⇌ CC + CN1CCC(Cl)C1 | 4.0 | 3.1 |
| CCN1CCC(Cl)C1 + O ⇌ CCN1CCC(O)C1 + Cl | 3.4 | 4.3 |
| CCN1CCC(Cl)C1 + ClCl ⇌ CCN1CC(Cl)CC1Cl + Cl | -36.5 | -35.7 |
| CCN1CCC(Cl)C1 ⇌ CCN1CC=CC1 + Cl | 15.3 | 4.8 |
| CCN1CCC(Cl)C1 + ClCl ⇌ ClCCN1CCC(Cl)C1 + Cl | -27.7 | -27.5 |
| CCN1CCC(Cl)C1 ⇌ CCN1C=CCC1 + Cl | 10.8 | 0.4 |
| CCN1CCC(N)C1 + C ⇌ CC + CN1CCC(N)C1 | 4.0 | 3.2 |
| CCN1CCC(N)C1 + ClCl ⇌ CCN1CCC(N)(Cl)C1 + Cl | -34.7 | -33.8 |
| CCN1CCC(N)C1 + ClCl ⇌ CCN1CC(N)C(Cl)C1 + Cl | -30.4 | -29.6 |